## Computed vibrations (isolated molecules, harmonic)

### CC(=O)Oc1ccc(Cc2ccccc2)nn1, C13H12N2O2

Frequencies (harmonic, cm-1): 10, 25, 28, 48, 64, 87, 95, 169, 222, 257, 324, 334, 353, 410, 420, 441, 472, 525, 543, 598, 613, 628, 644, 672, 712, 747, 780, 795, 834, 857, 862, 865, 928, 937, 946, 990, 994, 1007, 1018, 1029, 1050, 1060, 1072, 1099, 1120, 1168, 1176, 1198, 1200, 1227, 1246, 1259, 1281, 1320, 1344, 1365, 1380, 1410, 1476, 1480, 1483, 1486, 1489, 1533, 1604, 1633, 1634, 1654, 1824, 3053, 3069, 3112, 3145, 3169, 3172, 3186, 3187, 3194, 3196, 3208, 3228
Zero-point energy: 595.0 kJ/mol
Entropy at 298.15 K (vibrations below 60 cm^-1 counted as 60): 520.4 J/(mol K)
Rotational constants (GHz): 1.420, 0.191, 0.191

### O=C[C@]1(Cl)CC[C@]2(Br)CCCC[C@H]2[C@@H]1[N+](=O)[O-], C11H15BrClNO3

Frequencies (harmonic, cm-1): 42, 63, 80, 95, 128, 139, 157, 176, 189, 230, 250, 268, 295, 304, 352, 354, 359, 388, 408, 440, 478, 483, 522, 532, 571, 585, 716, 756, 800, 814, 849, 859, 874, 886, 900, 948, 957, 978, 1002, 1007, 1035, 1068, 1087, 1112, 1131, 1147, 1154, 1167, 1173, 1178, 1214, 1263, 1283, 1294, 1301, 1322, 1339, 1360, 1363, 1372, 1378, 1382, 1395, 1396, 1404, 1413, 1415, 1474, 1485, 1489, 1493, 1495, 1506, 1616, 1774, 3013, 3014, 3024, 3024, 3046, 3050, 3061, 3064, 3087, 3088, 3094, 3099, 3109, 3119, 3125
Zero-point energy: 674.2 kJ/mol
Entropy at 298.15 K (vibrations below 60 cm^-1 counted as 60): 531.6 J/(mol K)
Rotational constants (GHz): 0.498, 0.288, 0.261

### O=C[C@]1(Cl)CC[C@]2(Br)CCCC[C@@H]2[C@H]1[N+](=O)[O-], C11H15BrClNO3

Frequencies (harmonic, cm-1): 64, 78, 103, 113, 137, 140, 158, 188, 193, 213, 258, 282, 296, 324, 326, 343, 353, 374, 390, 417, 441, 476, 523, 578, 634, 671, 704, 751, 778, 802, 817, 860, 878, 894, 916, 942, 957, 985, 995, 1005, 1022, 1033, 1070, 1090, 1101, 1124, 1147, 1162, 1179, 1218, 1239, 1248, 1284, 1298, 1310, 1321, 1336, 1362, 1363, 1371, 1373, 1379, 1388, 1393, 1400, 1407, 1419, 1483, 1487, 1489, 1496, 1500, 1510, 1623, 1784, 2950, 3030, 3038, 3041, 3044, 3053, 3062, 3081, 3085, 3087, 3089, 3095, 3099, 3105, 3142
Zero-point energy: 674.5 kJ/mol
Entropy at 298.15 K (vibrations below 60 cm^-1 counted as 60): 524.7 J/(mol K)
Rotational constants (GHz): 0.440, 0.342, 0.260